# Computed enthalpies of isomers (isolated molecules, 298.15 K)

## C7H12ClNO2Si (±0.2 kcal/mol)

| isomer | ΔH relative to the lowest isomer listed (kcal/mol) |
| --- | --- |
| C[Si](C)(C)[C@@H]1C(=O)NC(=O)[C@@H]1Cl | 1.7 |
| C[Si](C)(C)[C@@H]1C(=O)NC(=O)[C@H]1Cl | 0.0 |

## C7H9ClO2 (±0.5 kcal/mol)

| isomer | ΔH relative to the lowest isomer listed (kcal/mol) |
| --- | --- |
| C=CC[C@@H]1COC(=O)[C@H]1Cl | 11.3 |
| C=C[C@@H]1COC(=O)[C@H]1CCl | 7.6 |
| CC(=O)[C@@H](C=O)/C=C/CCl | 23.2 |
| O=C[C@@H]1CCC(=O)[C@@H](Cl)C1 | 4.2 |
| C=C(CCl)CO/C=C/C=O | 39.2 |
| OCC[C@@H](Cl)c1ccco1 | 18.4 |
| CC(=O)[C@@H]1CC[C@@H](Cl)C1=O | 0.0 |
| ClCCOCc1ccco1 | 29.1 |

## C5H6F3NO3S (±0.2 kcal/mol)

| isomer | ΔH relative to the lowest isomer listed (kcal/mol) |
| --- | --- |
| C[S@@](=O)[C@@H]1NC(=O)[C@H]1OC(F)(F)F | 0.5 |
| C[S@@](=O)[C@@H]1NC(=O)[C@@H]1OC(F)(F)F | 1.0 |
| C[S@@](=O)[C@H]1NC(=O)[C@H]1OC(F)(F)F | 1.3 |
| C[S@@](=O)[C@H]1NC(=O)[C@@H]1OC(F)(F)F | 0.0 |

## C11H12O3 (±0.2 kcal/mol)

| isomer | ΔH relative to the lowest isomer listed (kcal/mol) |
| --- | --- |
| Cc1ccc(CO/C=C/C(=O)O)cc1 | 0.0 |
| Cc1ccc(CO/C=C\C(=O)O)cc1 | 4.2 |